## Conformers (computed, isolated molecules, atoms numbered as in the SMILES, hydrogens last, from a machine-learned potential, ±0.1 kcal/mol)

### CC(C)(C)BCc1ccc(C#N)cc1

| conformer | shape | energy above the lowest (kcal/mol) |
| --- | --- | --- |
| 1 | C1-C2-B5-C6 150°; C2-B5-C6-C7 -100°; B5-C6-C7-C8 -76° | 0.00 |
| 2 | C1-C2-B5-C6 -10°; C2-B5-C6-C7 -93°; B5-C6-C7-C8 -75° | 0.11 |
| 3 | C1-C2-B5-C6 -3°; C2-B5-C6-C7 -96°; B5-C6-C7-C8 101° | 0.11 |
| 4 | C1-C2-B5-C6 28°; C2-B5-C6-C7 135°; B5-C6-C7-C8 72° | 0.40 |
| 5 | C1-C2-B5-C6 1°; C2-B5-C6-C7 180°; B5-C6-C7-C8 -89° | 0.67 |

### CC(C)(C)CBCCl

| conformer | shape | energy above the lowest (kcal/mol) |
| --- | --- | --- |
| 1 | C1-C2-C5-B6 180°; C2-C5-B6-C7 -180°; C5-B6-C7-Cl8 0° | 0.00 |
| 2 | C1-C2-C5-B6 -178°; C2-C5-B6-C7 156°; C5-B6-C7-Cl8 -95° | 0.30 |
| 3 | C1-C2-C5-B6 173°; C2-C5-B6-C7 -110°; C5-B6-C7-Cl8 1° | 1.28 |
| 4 | C1-C2-C5-B6 174°; C2-C5-B6-C7 -108°; C5-B6-C7-Cl8 -92° | 1.67 |
| 5 | C1-C2-C5-B6 -180°; C2-C5-B6-C7 179°; C5-B6-C7-Cl8 180° | 1.94 |

### CC(C)(C)CBS

| conformer | shape | energy above the lowest (kcal/mol) |
| --- | --- | --- |
| 1 | C1-C2-C5-B6 -56°; C2-C5-B6-S7 146°; C5-B6-S7-H20 -2° | 0.00 |
| 2 | C1-C2-C5-B6 175°; C2-C5-B6-S7 -138°; C5-B6-S7-H20 -177° | 0.16 |
| 3 | C1-C2-C5-B6 -61°; C2-C5-B6-S7 1°; C5-B6-S7-H20 -180° | 1.10 |